# Calculated molecules in contact (gas phase, best geometry found, against the relaxed molecules far apart, from a machine-learned potential, ±0.4 kJ/mol)

pair	interaction energy (kJ/mol)
CCC(Cl)=C=O with acetaldehyde (CC=O)	-20